Relaxed molecules, calculated positions (Å). Atoms in the order of the SMILES, hydrogens last

C/N=C(\CBr)c1ccc([N+](=O)[O-])cc1:

Positions:
C1 -1.44 0.36 3.39
N2 -1.28 0.10 1.97
C3 -0.13 0.18 1.45
C4 1.12 0.50 2.22
Br5 1.44 2.43 2.23
C6 0.00 -0.05 -0.01
C7 -1.05 -0.67 -0.70
C8 -0.97 -0.90 -2.06
C9 0.17 -0.50 -2.73
N10 0.27 -0.73 -4.18
O11 1.28 -0.36 -4.75
O12 -0.68 -1.28 -4.73
C13 1.23 0.12 -2.09
C14 1.14 0.34 -0.72
H15 -1.00 -0.44 3.99
H16 -0.99 1.31 3.69
H17 -2.51 0.40 3.62
H18 2.01 0.06 1.78
H19 1.04 0.21 3.26
H20 -1.93 -0.97 -0.14
H21 -1.77 -1.39 -2.60
H22 2.09 0.43 -2.66
H23 1.95 0.84 -0.22

Bonds of each atom but hydrogen, with their lengths:
C1: N2 1.45, H15 1.09, H16 1.09, H17 1.10
N2: C1 1.45, C3 1.26
C3: N2 1.26, C4 1.50, C6 1.48
C4: C3 1.50, Br5 1.96, H18 1.09, H19 1.08
Br5: C4 1.96
C6: C3 1.48, C7 1.40, C14 1.40
C7: C6 1.40, C8 1.38, H20 1.09
C8: C7 1.38, C9 1.38, H21 1.08
C9: C8 1.38, N10 1.47, C13 1.38
N10: C9 1.47, O11 1.22, O12 1.23
O11: N10 1.22
O12: N10 1.23
C13: C9 1.38, C14 1.39, H22 1.08
C14: C6 1.40, C13 1.39, H23 1.08

Double bonds: N2=C3, N10=O11
Aromatic bonds: C6:C7, C6:C14, C7:C8, C8:C9, C9:C13, C13:C14

Angles: C1–N2–C3 119°, N2–C3–C4 124°, N2–C3–C6 118°, C4–C3–C6 118°, C3–C4–Br5 110°, C3–C6–C7 119°, C3–C6–C14 122°, C7–C6–C14 119°, C6–C7–C8 121°, C7–C8–C9 118°, C8–C9–N10 119°, C8–C9–C13 122°, N10–C9–C13 118°, C9–N10–O11 118°, C9–N10–O12 117°, O11–N10–O12 125°, C9–C13–C14 118°, C6–C14–C13 121°

O=C(c1ccc(Cl)cc1)C1CC1:

Positions:
O1 1.95 0.93 -0.28
C2 1.02 0.27 0.15
C3 -0.33 0.37 -0.49
C4 -0.55 1.42 -1.39
C5 -1.77 1.56 -2.03
C6 -2.78 0.64 -1.78
Cl7 -4.30 0.81 -2.57
C8 -2.58 -0.41 -0.90
C9 -1.36 -0.54 -0.25
C10 1.21 -0.64 1.31
C11 2.50 -1.43 1.33
C12 2.33 -0.29 2.26
H13 0.26 2.11 -1.58
H14 -1.94 2.37 -2.72
H15 -3.38 -1.12 -0.72
H16 -1.21 -1.37 0.42
H17 0.34 -1.11 1.73
H18 2.45 -2.43 1.72
H19 3.14 -1.28 0.48
H20 2.16 -0.49 3.30
H21 2.86 0.62 2.02

Bonds of each atom but hydrogen, with their lengths:
O1: C2 1.22
C2: O1 1.22, C3 1.50, C10 1.49
C3: C2 1.50, C4 1.40, C9 1.40
C4: C3 1.40, C5 1.38, H13 1.08
C5: C4 1.38, C6 1.39, H14 1.08
C6: C5 1.39, Cl7 1.72, C8 1.38
Cl7: C6 1.72
C8: C6 1.38, C9 1.39, H15 1.08
C9: C3 1.40, C8 1.39, H16 1.08
C10: C2 1.49, C11 1.51, C12 1.51, H17 1.07
C11: C10 1.51, C12 1.48, H18 1.07, H19 1.07
C12: C10 1.51, C11 1.48, H20 1.07, H21 1.08

Double bond: O1=C2
Aromatic bonds: C3:C4, C3:C9, C4:C5, C5:C6, C6:C8, C8:C9

Angles: O1–C2–C3 120°, O1–C2–C10 121°, C3–C2–C10 119°, C2–C3–C4 118°, C2–C3–C9 123°, C4–C3–C9 119°, C3–C4–C5 121°, C4–C5–C6 119°, C5–C6–Cl7 120°, C5–C6–C8 121°, Cl7–C6–C8 120°, C6–C8–C9 120°, C3–C9–C8 120°, C2–C10–C11 116°, C2–C10–C12 116°, C11–C10–C12 59°, C10–C11–C12 61°, C10–C12–C11 61°